Vibrations of COC(=O)c1cc(N(C)C)cc(CSc2ccnnn2)n1, C13H15N5O2S, computed (gas phase, harmonic)

Frequencies (harmonic, cm-1): 14, 25, 32, 55, 66, 71, 93, 104, 122, 128, 151, 159, 166, 177, 214, 232, 258, 269, 298, 323, 340, 357, 375, 412, 434, 455, 496, 536, 546, 577, 585, 656, 681, 720, 757, 771, 779, 789, 805, 850, 859, 877, 894, 904, 949, 978, 1000, 1005, 1018, 1030, 1054, 1086, 1090, 1139, 1147, 1152, 1164, 1183, 1185, 1200, 1210, 1230, 1254, 1271, 1282, 1289, 1329, 1350, 1408, 1426, 1446, 1451, 1473, 1481, 1490, 1496, 1497, 1500, 1507, 1518, 1522, 1547, 1549, 1593, 1597, 1652, 1769, 3005, 3013, 3064, 3086, 3087, 3091, 3142, 3144, 3152, 3157, 3180, 3198, 3213, 3238, 3240
Zero-point energy: 174.3 kcal/mol
Entropy at 298.15 K (vibrations below 60 cm^-1 counted as 60): 628.1 J/(mol K)
Rotational constants (GHz): 0.377, 0.188, 0.140